## Calculated heats of reaction (isolated molecules, 298.15 K, ±3 kJ/mol)

| reaction | type | ΔH (kJ/mol) | ΔG (kJ/mol) |
| --- | --- | --- | --- |
| N#CCC=NCB(O)O + ClCl (chlorine) ⇌ N#CCC=NC(Cl)B(O)O + Cl (hydrogen chloride) | chlorination of a saturated carbon | -119.5 | -117.0 |
| N#CCC=NCB(O)O + C (methane) ⇌ C#N (hydrogen cyanide) + CCC=NCB(O)O | exchange of groups with methane | 29.1 | 27.4 |
| N#CCC=NCB(O)O + [H][H] (hydrogen) ⇌ N#CCCNCB(O)O | hydrogenation of the C=N bond | -91.3 | -53.1 |
| N#CCC=NCB(O)O + C (methane) ⇌ C=NCB(O)O + CCC#N | exchange of groups with methane | 22.2 | 14.3 |
| N#CCC=NCB(O)O + O (water) ⇌ NC(=O)CC=NCB(O)O | addition of water to the C≡N bond | -86.4 | -36.4 |
| N#CCC=NCB(O)O + ClCl (chlorine) ⇌ N#CC(Cl)C=NCB(O)O + Cl (hydrogen chloride) | chlorination of a saturated carbon | -93.9 | -91.7 |
| C#Cc1cc(CO)on1 + ClCl (chlorine) ⇌ C#Cc1noc(CO)c1Cl + Cl (hydrogen chloride) | chlorination of the aromatic ring | -104.2 | -101.5 |
| C#Cc1cc(CO)on1 ⇌ C#Cc1cc(C=O)on1 + [H][H] (hydrogen) | loss of hydrogen from the alcohol | 75.3 | 41.7 |
| C#Cc1cc(CO)on1 + ClCl (chlorine) ⇌ C#Cc1cc(C(O)Cl)on1 + Cl (hydrogen chloride) | chlorination of a saturated carbon | -128.4 | -123.7 |
| C#Cc1cc(CO)on1 + [H][H] (hydrogen) ⇌ C=Cc1cc(CO)on1 | hydrogenation of the C#C bond to C=C | -187.3 | -150.2 |
| C#Cc1cc(CO)on1 + O[N+](=O)[O-] (nitric acid) ⇌ C#Cc1noc(CO)c1[N+](=O)[O-] + O (water) | nitration of the aromatic ring with nitric acid | -102.5 | -92.7 |
| C#Cc1cc(CO)on1 + C (methane) ⇌ C#Cc1cc(C)on1 + CO (methanol) | exchange of groups with methane | 7.7 | 0.5 |
| C#Cc1cc(CO)on1 + C (methane) ⇌ C#C (acetylene) + Cc1cc(CO)on1 | exchange of groups with methane | 10.7 | 10.6 |
| [N-]=[N+]=CC[SiH3] + O (water) ⇌ OCC[SiH3] + N#N (nitrogen) | exchange of diazo nitrogen for water | -241.3 | -237.0 |
| [N-]=[N+]=CC[SiH3] + ClCl (chlorine) ⇌ [N-]=[N+]=CC([SiH3])Cl + Cl (hydrogen chloride) | chlorination of a saturated carbon | -120.5 | -118.3 |
| [N-]=[N+]=CC[SiH3] + C (methane) ⇌ C=[N+]=[N-] (diazomethane) + CC[SiH3] | exchange of groups with methane | 11.6 | 7.0 |
| [N-]=[N+]=CC[SiH3] + C (methane) ⇌ CC=[N+]=[N-] + C[SiH3] | exchange of groups with methane | -0.3 | -7.1 |
| CP(C)C=CC=CN + C (methane) ⇌ C=CN + CC=CP(C)C | exchange of groups with methane | 38.1 | 29.0 |
| CP(C)C=CC=CN + C=C (ethylene) ⇌ CP(C)C1C=CC(N)CC1 | Diels-Alder reaction with ethylene | -136.7 | -76.4 |
| CP(C)C=CC=CN + Br (hydrogen bromide) ⇌ CP(C)C=CC(Br)CN | addition of hydrogen bromide to the C=C bond | -33.0 | 12.0 |
| CP(C)C=CC=CN + C=CC=C (1,3-butadiene) ⇌ CP(C)C=CC1CC=CCC1N | Diels-Alder reaction with 1,3-butadiene | -132.4 | -70.5 |
| CP(C)C=CC=CN + BrBr (bromine) ⇌ CP(C)C=CC(Br)C(N)Br | addition of bromine to the C=C bond | -99.1 | -48.4 |
| CP(C)C=CC=CN + [H][H] (hydrogen) ⇌ CP(C)C=CCCN | hydrogenation of the C=C bond | -78.3 | -42.4 |
| CP(C)C=CC=CN + C=CC=C (1,3-butadiene) ⇌ CP(C)C1CC=CCC1C=CN | Diels-Alder reaction with 1,3-butadiene | -133.0 | -69.0 |
| CP(C)C=CC=CN + Cl (hydrogen chloride) ⇌ CP(C)CC(Cl)C=CN | addition of hydrogen chloride to the C=C bond | -42.2 | 3.8 |
| COCON=O + ClCl (chlorine) ⇌ COC(Cl)ON=O + Cl (hydrogen chloride) | chlorination of a saturated carbon | -126.1 | -124.6 |
| COCON=O + O (water) ⇌ COCO + O=NO | hydrolysis of the nitrite | 14.8 | 10.8 |
| COCON=O + ClCl (chlorine) ⇌ O=NOCOCCl + Cl (hydrogen chloride) | chlorination of a saturated carbon | -130.1 | -127.4 |
| O=C(O)C1CCSN1 + CN (methylamine) ⇌ CNC(=O)C1CCSN1 + O (water) | condensation of the acid with methylamine | -44.8 | -42.8 |
| O=C(O)C1CCSN1 + CO (methanol) ⇌ COC(=O)C1CCSN1 + O (water) | esterification with methanol | -22.1 | -18.9 |
| O=C(O)C1CCSN1 + C (methane) ⇌ CC1CCSN1 + O=CO (formic acid) | exchange of groups with methane | 28.1 | 19.1 |
| O=C(O)C1CCSN1 + ClCl (chlorine) ⇌ O=C(O)C1NSCC1Cl + Cl (hydrogen chloride) | chlorination of a saturated carbon | -127.3 | -123.9 |
| O=C(O)C1CCSN1 ⇌ C1CNSC1 + O=C=O (carbon dioxide) | loss of carbon dioxide | -26.0 | -71.7 |
| O=C(O)C1CCSN1 + ClCl (chlorine) ⇌ O=C(O)C1(Cl)CCSN1 + Cl (hydrogen chloride) | chlorination of a saturated carbon | -115.6 | -114.5 |